Proton affinities (calculated, gas phase, 298.15 K, ±2 kJ/mol):

C(=COc1ccccc1)=CC1CC1:

ion formed	atom	proton affinity (kJ/mol)
C(=C[OH+]c1ccccc1)=CC1CC1	O	801.6

C=C(C)C=C=CS(C)(=O)=O:

ion formed	atom	proton affinity (kJ/mol)
C=C(C)C=C=CS(C)(=O)=[OH+]	O	830.4

C=C(C)C=C=Cc1ccc(OC)cc1:

ion formed	atom	proton affinity (kJ/mol)
C=C(C)C=C=Cc1ccc([OH+]C)cc1	O	793.5

C=C=CB(O)O:

ion formed	atom	proton affinity (kJ/mol)
C=C=CB(O)[OH2+]	O	758.9